# Calculated deprotonation enthalpies (gas phase, 298.15 K, ±0.6 kcal/mol)

## CCOC1NC(OC)C1(N)S

ion formed	atom	deprotonation enthalpy (kcal/mol)
CCOC1NC(OC)C1(N)[S-]	S	343.2
CCOC1[N-]C(OC)C1(N)S	N	368.0

## CCOC=CNCn1nnc(CC=O)n1

ion formed	atom	deprotonation enthalpy (kcal/mol)
CCOC=CNCn1nnc([CH-]C=O)n1	C	345.4
CCOC=C[N-]Cn1nnc(CC=O)n1	N	359.4

## CCOCC(=Cc1nc(N)co1)c1ccc(CCO)s1

ion formed	atom	deprotonation enthalpy (kcal/mol)
CCOCC(=Cc1nc([NH-])co1)c1ccc(CCO)s1	N	358.2
CCOCC(=Cc1nc(N)co1)c1ccc(CC[O-])s1	O	367.9

## CCOCC(=O)NC1CC(OC)C(C)(NCc2cncnn2)C1

ion formed	atom	deprotonation enthalpy (kcal/mol)
CCOCC(=O)[N-]C1CC(OC)C(C)(NCc2cncnn2)C1	N	353.3
CCOCC(=O)NC1CC(OC)C(C)([N-]Cc2cncnn2)C1	N	361.0
CCO[CH-]C(=O)NC1CC(OC)C(C)(NCc2cncnn2)C1	C	373.0

## CCOCC(=O)NC1CC1S

ion formed	atom	deprotonation enthalpy (kcal/mol)
CCOCC(=O)NC1CC1[S-]	S	339.9
CCOCC(=O)[N-]C1CC1S	N	351.8
CCO[CH-]C(=O)NC1CC1S	C	371.6